# Proton affinities (calculated, isolated molecules, 298.15 K, ±0.5 kcal/mol)

## CC[SiH2]OC[SiH3]

ion formed	atom	proton affinity (kcal/mol)
CC[SiH2][OH+]C[SiH3]	O	194.8

## CN(C)CO[SiH2]Oc1ccccc1

ion formed	atom	proton affinity (kcal/mol)
C[NH+](C)CO[SiH2]Oc1ccccc1	N	232.0

## CN(C)[SiH2]OCC1CC1

ion formed	atom	proton affinity (kcal/mol)
C[NH+](C)[SiH2]OCC1CC1	N	227.1
CN(C)[SiH2][OH+]CC1CC1	O	204.8

## CN(C)[SiH2]OCCC#N

ion formed	atom	proton affinity (kcal/mol)
C[NH+](C)[SiH2]OCCC#N	N	228.1
CN(C)[SiH2][OH+]CCC#N	O	193.6
CN(C)[SiH2]OCCC#[NH+]	N	192.9